# Geometry of NN[C@@H]1CN[C@@H]2CCN[C@]12CCc1ncccn1, C12H20N6, calculated (gas phase, Å, at the energy minimum)

38
NN[C@@H]1CN[C@@H]2CCN[C@]12CCc1ncccn1
N 0.807 0.564 -2.966
H -0.539 2.090 -1.563
H 1.194 -0.720 -4.525
C -1.004 -1.494 -0.871
H 1.279 1.495 0.814
N 0.394 -0.925 4.026
H 1.349 -0.059 2.468
C 1.312 1.108 -1.853
C -2.030 -0.405 -1.135
C 2.892 -0.565 -3.209
H 4.340 -0.036 -1.701
H 0.877 3.023 -1.094
C 0.427 2.029 -1.065
H 0.560 -1.400 0.486
C 0.275 1.616 0.398
H -2.351 -0.878 3.178
N -2.818 -0.237 1.219
C -0.526 0.334 0.626
H -2.345 1.427 0.004
H -3.026 -0.791 -1.340
C 3.333 0.102 -2.075
C -0.645 0.015 2.127
H -0.206 2.430 0.947
C 1.605 -0.273 -3.629
H -0.601 -1.917 -1.793
C -2.006 0.402 0.160
H -0.838 0.958 2.664
H -1.455 -2.306 -0.290
N 0.051 -0.787 -0.137
N 2.560 0.944 -1.395
N 0.542 -0.653 2.628
H 0.669 -0.123 4.583
C -1.901 -0.841 2.191
H -1.697 0.208 -1.973
H 1.015 -1.688 4.255
H 3.525 -1.254 -3.746
H -1.651 -1.863 1.898
H -3.369 0.470 1.685

Rotational constants (GHz): 0.755, 0.306, 0.266